Conformers (calculated, isolated molecules, atoms numbered as in the SMILES, hydrogens last, ±0.4 kJ/mol)

C#C[C@@H]1CCC[C@@H]2SCCC[C@@H]12

conformer: shape | energy above the lowest (kJ/mol)
1: C2 on C3 equatorial; S8 on C7 equatorial; C11 on C12 equatorial; C6 on C7 equatorial; C3 on C12 equatorial | 0.0
2: differs in other angles | 26.0

C#C[C@@H]1CCC[C@H]2SCCC[C@H]12

1: differs in other angles | 0.0
2: differs in other angles | 5.3
3: differs in other angles | 10.8
4: differs in other angles | 23.8
5: differs in other angles | 23.9

FC(F)C[P@@H]c1cccs1

1: F1-C2-C4-P5 -61°; C2-C4-P5-C6 -49°; C4-P5-C6-C7 -96° | 0.0
2: F1-C2-C4-P5 -180°; C2-C4-P5-C6 179°; C4-P5-C6-C7 -117° | 2.5
3: F1-C2-C4-P5 -178°; C2-C4-P5-C6 -162°; C4-P5-C6-C7 -116° | 6.4
4: F1-C2-C4-P5 -55°; C2-C4-P5-C6 94°; C4-P5-C6-C7 -113° | 7.0
5: F1-C2-C4-P5 79°; C2-C4-P5-C6 -45°; C4-P5-C6-C7 -95° | 7.1